## Tautomers (calculated, isolated molecules, 298.15 K, ±0.4 kcal/mol)

tautomer A	tautomer B	ΔH (A to B) (kcal/mol)	ΔG (A to B) (kcal/mol)
N=C(O)C1N=c2ccc(F)cc2=N1	NC(=O)c1nc2ccc(F)cc2[nH]1	-50.1	-50.1
NC(O)=C1N=c2ccc(F)cc2=N1	NC(=O)c1nc2ccc(F)cc2[nH]1	-22.9	-23.3
NC(=O)C1N=c2ccc(F)cc2=N1	NC(=O)c1nc2ccc(F)cc2[nH]1	-37.5	-37.3
NC(=O)c1nc2cc(F)ccc2[nH]1	NC(=O)c1nc2ccc(F)cc2[nH]1	-0.2	-0.2
NCN=C(O)OCN	NCNC(=O)OCN	-16.9	-18.0
CC(=O)NC(O)=NCl	CC(=O)NC(=O)NCl	-6.8	-7.4
CC(O)=NC(O)=NCl	CC(=O)NC(=O)NCl	-18.5	-19.1
C=C(O)NC(O)=NCl	CC(=O)NC(=O)NCl	-28.7	-29.6
CC(O)=NC(=O)NCl	CC(=O)NC(=O)NCl	-7.1	-7.7
CC(O)=NCCC(C)S	CC(=O)NCCC(C)S	-12.8	-13.2
C=C(O)NCCC(C)S	CC(=O)NCCC(C)S	-24.8	-25.8